## Tautomeric equilibria, calculated (gas phase, 298.15 K, ±0.02 eV)

| tautomer A | tautomer B | ΔH (A to B) (eV) | ΔG (A to B) (eV) |
| --- | --- | --- | --- |
| O=CC(S)=Cc1ccncc1 | O=C=C(S)Cc1ccncc1 | 0.376 | 0.334 |
| O=CC(=S)C=C1C=CNC=C1 | O=C=C(S)Cc1ccncc1 | -0.147 | -0.176 |
| O=CC(=S)Cc1ccncc1 | O=C=C(S)Cc1ccncc1 | 0.059 | 0.039 |